Isomers (computed, isolated molecules, 298.15 K)

C14H21FN2OS (±3 kJ/mol):

isomer: enthalpy above the lowest of these (kJ/mol)
C[C@H]1C[C@@](F)([C@@H](C)c2cc(CN)cnc2O)CCS1: 0
C[C@H]1C[C@H](F)C[C@@]2(C)CC[C@H](Sc3ncno3)C[C@H]12: 116

C8H18O2SSi (±0.9 kJ/mol):

C[S@](=O)C[C@H](CC=O)[Si](C)(C)C: 0
C[S@](=O)C[C@@H](CC=O)[Si](C)(C)C: 0

C14H16N2S (±3 kJ/mol):

c1cnc2nc(SC3CCCCC3)ccc2c1: 0
CS[C@H](CCc1cnccn1)c1ccccc1: 68